## Bonds broken and formed (calculated, gas phase, 298.15 K, bond dissociation enthalpies in kJ/mol, ±2 kJ/mol)

Cc1cccc(NCCO)c1 + [H][H] → CCNc1cccc(C)c1 + O
Broken: C-O in Cc1cccc(NCCO)c1 399.4, H-H in [H][H] 435.4
Formed: C-H in CCNc1cccc(C)c1 426.6, O-H in O 496.4
ΔH = 834.8 - 923.0 = -88.2 kJ/mol

Cc1cccc(NCCc2ccccc2)c1 + O → OCc1cccc(NCCc2ccccc2)c1 + [H][H]
Broken: C-H in Cc1cccc(NCCc2ccccc2)c1 374.5, O-H in O 496.4
Formed: C-O in OCc1cccc(NCCc2ccccc2)c1 341.5, H-H in [H][H] 435.4
ΔH = 870.9 - 776.9 = 94.0 kJ/mol

Cc1cccc(NCCl)c1 + CCl → C + Cc1cccc(NC(Cl)Cl)c1
Broken: H-C in Cc1cccc(NCCl)c1 396.8, C-Cl in CCl 349.7
Formed: H-C in C 438.0, C-Cl in Cc1cccc(NC(Cl)Cl)c1 314.8
ΔH = 746.5 - 752.8 = -6.3 kJ/mol